## Conformers, computed (gas phase, atoms numbered as in the SMILES, hydrogens last, ±0.1 kcal/mol)

### NCc1cccc2ccc(C3CC3)cc12

{"conformer": "1", "shape": "H16-N1-C2-C3 -174°; N1-C2-C3-C4 113°; C9-C10-C11-C12 -34°", "energy_above_the_lowest_kcal_per_mol": 0.00}
{"conformer": "2", "shape": "H16-N1-C2-C3 -60°; N1-C2-C3-C4 103°; C9-C10-C11-C12 144°", "energy_above_the_lowest_kcal_per_mol": 0.03}
{"conformer": "3", "shape": "H16-N1-C2-C3 -58°; N1-C2-C3-C4 104°; C9-C10-C11-C12 82°", "energy_above_the_lowest_kcal_per_mol": 0.48}
{"conformer": "4", "shape": "H16-N1-C2-C3 60°; N1-C2-C3-C4 0°; C9-C10-C11-C12 83°", "energy_above_the_lowest_kcal_per_mol": 1.03}
{"conformer": "5", "shape": "H16-N1-C2-C3 171°; N1-C2-C3-C4 100°; C9-C10-C11-C12 146°", "energy_above_the_lowest_kcal_per_mol": 1.21}

### C=C[C@@H](OC/C=C\Cl)c1ccco1

{"conformer": "1", "shape": "C1-C2-C3-O4 1°; C2-C3-O4-C5 -165°; C3-O4-C5-C6 74°; O4-C5-C6-C7 -126°; C2-C3-C9-C10 127°", "energy_above_the_lowest_kcal_per_mol": 0.00}
{"conformer": "2", "shape": "C1-C2-C3-O4 118°; C2-C3-O4-C5 -76°; C3-O4-C5-C6 -77°; O4-C5-C6-C7 122°; C2-C3-C9-C10 126°", "energy_above_the_lowest_kcal_per_mol": 0.37}
{"conformer": "3", "shape": "C1-C2-C3-O4 0°; C2-C3-O4-C5 -173°; C3-O4-C5-C6 176°; O4-C5-C6-C7 162°; C2-C3-C9-C10 123°", "energy_above_the_lowest_kcal_per_mol": 0.92}
{"conformer": "4", "shape": "C1-C2-C3-O4 130°; C2-C3-O4-C5 -168°; C3-O4-C5-C6 178°; O4-C5-C6-C7 147°; C2-C3-C9-C10 -86°", "energy_above_the_lowest_kcal_per_mol": 1.15}
{"conformer": "5", "shape": "C1-C2-C3-O4 118°; C2-C3-O4-C5 -70°; C3-O4-C5-C6 180°; O4-C5-C6-C7 151°; C2-C3-C9-C10 128°", "energy_above_the_lowest_kcal_per_mol": 1.27}